Computed effects of one substituent (isolated molecules, 298.15 K, ±2 kJ/mol)

Bond dissociation enthalpy

substituent	molecule	product	bond dissociation enthalpy (kJ/mol)
4-methylphenyl	Cc1ccc(C=C=CCC=O)cc1	Cc1ccc([C]=C=CCC=O)cc1 + [H]	360
4-pyridyl	O=CCC=C=Cc1ccncc1	O=CCC=C=[C]c1ccncc1 + [H]	364
methoxymethyl	COCC=C=CCC=O	COC[C]=C=CCC=O + [H]	373
H	C=C=CCC=O	[CH]=C=CCC=O + [H]	375
propargyl	C#CCC=C=CCC=O	C#CC[C]=C=CCC=O + [H]	376
cyanomethyl	N#CCC=C=CCC=O	N#CC[C]=C=CCC=O + [H]	378
nitro	O=CCC=C=C[N+](=O)[O-]	O=CCC=C=[C][N+](=O)[O-] + [H]	430

substituent	molecule	product	bond dissociation enthalpy (kJ/mol)
dimethylamino	CC(C)CC(=O)N(C)CN(C)C	[CH2]C(C)C + CN(C)CN(C)[C]=O	356
H	CC(C)CC(=O)N(C)C	[CH2]C(C)C + CN(C)[C]=O	356
carboxymethyl	CC(C)CC(=O)N(C)CCC(=O)O	[CH2]C(C)C + CN([C]=O)CCC(=O)O	357
methyl	CCN(C)C(=O)CC(C)C	CCN(C)[C]=O + [CH2]C(C)C	358
aminomethyl	CC(C)CC(=O)N(C)CCN	[CH2]C(C)C + CN([C]=O)CCN	358
ethyl	CCCN(C)C(=O)CC(C)C	CCCN(C)[C]=O + [CH2]C(C)C	358
methoxy	COCN(C)C(=O)CC(C)C	COCN(C)[C]=O + [CH2]C(C)C	358
cyclopropyl	CC(C)CC(=O)N(C)CC1CC1	[CH2]C(C)C + CN([C]=O)CC1CC1	358
isopropyl	CC(C)CC(=O)N(C)CC(C)C	[CH2]C(C)C + CC(C)CN(C)[C]=O	358
phenyl	CC(C)CC(=O)N(C)Cc1ccccc1	[CH2]C(C)C + CN([C]=O)Cc1ccccc1	359
tert-butyl	CC(C)CC(=O)N(C)CC(C)(C)C	[CH2]C(C)C + CN([C]=O)CC(C)(C)C	359
amino	CC(C)CC(=O)N(C)CN	[CH2]C(C)C + CN([C]=O)CN	359
methylthio	CSCN(C)C(=O)CC(C)C	CSCN(C)[C]=O + [CH2]C(C)C	360
ethynyl	C#CCN(C)C(=O)CC(C)C	C#CCN(C)[C]=O + [CH2]C(C)C	360
vinyl	C=CCN(C)C(=O)CC(C)C	C=CCN(C)[C]=O + [CH2]C(C)C	361
benzyl	CC(C)CC(=O)N(C)CCc1ccccc1	[CH2]C(C)C + CN([C]=O)CCc1ccccc1	362
fluoro	CC(C)CC(=O)N(C)CF	[CH2]C(C)C + CN([C]=O)CF	362
mercapto	CC(C)CC(=O)N(C)CS	[CH2]C(C)C + CN([C]=O)CS	365
trifluoromethyl	CC(C)CC(=O)N(C)CC(F)(F)F	[CH2]C(C)C + CN([C]=O)CC(F)(F)F	365
acetoxy	CC(=O)OCN(C)C(=O)CC(C)C	CC(=O)OCN(C)[C]=O + [CH2]C(C)C	365
methoxycarbonyl	COC(=O)CN(C)C(=O)CC(C)C	COC(=O)CN(C)[C]=O + [CH2]C(C)C	365
formyl	CC(C)CC(=O)N(C)CC=O	[CH2]C(C)C + CN([C]=O)CC=O	365
hydroxymethyl	CC(C)CC(=O)N(C)CCO	[CH2]C(C)C + CN([C]=O)CCO	365
cyano	CC(C)CC(=O)N(C)CC#N	[CH2]C(C)C + CN([C]=O)CC#N	366
acetyl	CC(=O)CN(C)C(=O)CC(C)C	CC(=O)CN(C)[C]=O + [CH2]C(C)C	366
chloro	CC(C)CC(=O)N(C)CCl	[CH2]C(C)C + CN([C]=O)CCl	366
hydroxy	CC(C)CC(=O)N(C)CO	[CH2]C(C)C + CN([C]=O)CO	366
dihydroxyboryl	CC(C)CC(=O)N(C)CB(O)O	[CH2]C(C)C + CN([C]=O)CB(O)O	366
carboxy	CC(C)CC(=O)N(C)CC(=O)O	[CH2]C(C)C + CN([C]=O)CC(=O)O	366
acetamido	CC(=O)NCN(C)C(=O)CC(C)C	CC(=O)NCN(C)[C]=O + [CH2]C(C)C	366
bromo	CC(C)CC(=O)N(C)CBr	[CH2]C(C)C + CN([C]=O)CBr	368
methylsulfonyl	CC(C)CC(=O)N(C)CS(C)(=O)=O	[CH2]C(C)C + CN([C]=O)CS(C)(=O)=O	368
carbamoyl	CC(C)CC(=O)N(C)CC(N)=O	[CH2]C(C)C + CN([C]=O)CC(N)=O	368
nitro	CC(C)CC(=O)N(C)C[N+](=O)[O-]	[CH2]C(C)C + CN([C]=O)C[N+](=O)[O-]	370

Proton affinity

substituent	molecule	product	proton affinity (kJ/mol)
mercapto	Sc1cccnc1CCl	Sc1ccc[nH+]c1CCl	929
4-pyridyl	ClCc1ncccc1-c1ccncc1	ClCc1[nH+]cccc1-c1ccncc1	929
H	ClCc1ccccn1 (2-chloromethylpyridine)	ClCc1cccc[nH+]1	934
silyl	[SiH3]c1cccnc1CCl	[SiH3]c1ccc[nH+]c1CCl	937
2-furyl	ClCc1ncccc1-c1ccco1	ClCc1[nH+]cccc1-c1ccco1	947
isopropyl	CC(C)c1cccnc1CCl	CC(C)c1ccc[nH+]c1CCl	951
cyclobutyl	ClCc1ncccc1C1CCC1	ClCc1[nH+]cccc1C1CCC1	955